**Heats of reaction, calculated (gas phase, 298.15 K, machine-learned potential, ±3 kJ/mol)**

reaction	heat of reaction (kJ/mol)	Gibbs energy of reaction (kJ/mol)
CC(C)(C)COC(=O)NCC(N)=O + O = CC(C)(C)COC(=O)O + NCC(N)=O	31.9	22.9
CC(C)(C)COC(=O)NCC(N)=O + O = CC(C)(C)COC(=O)NCC(=O)O + N	9.6	9.9
CC(C)(C)COC(=O)NCC(N)=O + C = CCNC(=O)OCC(C)(C)C + NC=O	38.0	25.1
CC(C)(C)COC(=O)NCC(N)=O + O = CC(C)(C)CO + NC(=O)CNC(=O)O	18.4	10.3
CC(C)(C)COC(=O)NCC(N)=O + ClCl = CC(C)(C)C(Cl)OC(=O)NCC(N)=O + Cl	-129.5	-125.6
CC(C)(C)COC(=O)NCC(N)=O + ClCl = CC(C)(C)COC(=O)NC(Cl)C(N)=O + Cl	-121.0	-118.6
CC(C)(C)COC(=O)NCC(N)=O + C = CC(C)(C)C + COC(=O)NCC(N)=O	22.3	17.0